Geometry (computed, isolated molecules, Å, at the energy minimum)

**O/N=C\n1ccc(/C=N\c2noc(Cl)n2)c1, C8H6ClN5O2**

Rotational constants (GHz): 1.261, 0.197, 0.181

22
O/N=C\n1ccc(/C=N\c2noc(Cl)n2)c1
H -1.042 0.086 1.439
O 3.754 0.861 -1.889
N -3.506 0.262 0.354
N 1.904 0.642 0.126
Cl -4.043 -2.485 2.900
C -0.109 0.036 -0.618
H 1.427 0.798 2.210
O -3.998 -0.282 1.567
H 3.529 1.202 1.298
C 3.240 1.001 0.278
C -3.605 -1.549 1.567
N -2.323 -0.704 -1.450
C -1.102 -0.355 -1.601
C -0.182 0.203 0.806
N -2.924 -1.928 0.541
H 1.642 0.303 -1.967
N 4.170 1.130 -0.583
C 1.056 0.571 1.227
H 4.559 1.009 -2.390
C 1.185 0.315 -0.998
H -0.744 -0.361 -2.627
C -2.886 -0.756 -0.188

**O/N=C/n1cccc1, C5H6N2O**

Rotational constants (GHz): 7.934, 1.167, 1.017

14
O/N=C/n1cccc1
N 0.139 1.623 1.529
C 0.788 -0.929 -0.909
H 0.031 -2.427 -2.295
N 0.141 -0.059 -0.054
O 1.033 2.441 2.239
H 0.441 2.970 2.777
C -0.161 -1.664 -1.562
C -1.220 -0.242 -0.164
C 0.796 0.848 0.763
H -2.397 -1.597 -1.396
C -1.434 -1.227 -1.089
H 1.862 -0.939 -0.968
H -1.895 0.349 0.426
H 1.878 0.854 0.703

**O/N=C\n1ccnn1, C3H4N4O**

Rotational constants (GHz): 6.090, 1.546, 1.233

12
O/N=C\n1ccnn1
C 0.441 0.839 0.390
H 0.953 0.416 1.228
O 0.559 -1.797 1.273
H 0.783 3.015 0.247
C -0.636 -1.269 -0.528
N -0.274 -2.221 0.235
H -1.280 -1.511 -1.357
N -0.316 0.086 -0.458
N -0.852 0.876 -1.435
H 0.734 -2.618 1.738
N -0.454 2.083 -1.222
C 0.342 2.104 -0.111

**O/N=C/n1cncn1, C3H4N4O**

Rotational constants (GHz): 8.537, 1.192, 1.046

12
O/N=C/n1cncn1
H 2.760 -1.438 1.586
O -1.960 2.132 -1.268
N 0.326 -0.092 0.178
N 1.538 0.051 0.776
N -1.479 0.894 -0.844
C -0.337 1.034 -0.309
C -0.027 -1.398 0.165
H 0.193 1.970 -0.191
C 1.839 -1.192 1.088
H -0.950 -1.743 -0.264
N 0.908 -2.124 0.734
H -2.810 1.906 -1.652